# Heats of reaction (computed, gas phase, 298.15 K, ±2 kJ/mol)

reaction: heat of reaction (kJ/mol); ΔG (kJ/mol)
ClC1C=CCC1 + hydrogen chloride (Cl) → ClC1CCC(Cl)C1: -55.6; -10.9
ClC1C=CCC1 + water (O) → OC1CCCC1Cl: -38.5; 9.2
ClC1C=CCC1 + water (O) → OC1C=CCC1 + hydrogen chloride (Cl): 24.4; 26.4
ClC1C=CCC1 + chlorine (ClCl) → ClC1C=CC(Cl)C1 + hydrogen chloride (Cl): -122.9; -121.0
ClC1C=CCC1 + water (O) → OC1CCC(Cl)C1: -37.9; 10.9
ClC1C=CCC1 + hydrogen bromide (Br) → ClC1CCC(Br)C1: -63.6; -18.2
ClC1C=CCC1 + hydrogen ([H][H]) → chlorocyclopentane (ClC1CCCC1): -113.6; -77.5
ClC1C=CCC1 + hydrogen chloride (Cl) → ClC1CCCC1Cl: -58.2; -12.1
ClCC1=CCCC1 + methane (C) → CC1=CCCC1 + chloromethane (CCl): 15.3; 10.3
ClCC1=CCCC1 + water (O) → OCC1=CCCC1 + hydrogen chloride (Cl): 27.7; 30.2
ClCC1=CCCC1 + bromine (BrBr) → ClCC1(Br)CCCC1Br: -116.6; -65.7
ClCC1=CCCC1 + hydrogen ([H][H]) → chloromethylcyclopentane (ClCC1CCCC1): -107.3; -71.3
ClCC1=CCCC1 + chlorine (ClCl) → ClCC1=CCC(Cl)C1 + hydrogen chloride (Cl): -129.4; -126.7
ClCC1=CCCC1 + water (O) → OC1CCCC1CCl: -33.9; 13.1
ClCC1=CCCC1 + hydrogen bromide (Br) → ClCC1(Br)CCCC1: -69.1; -21.6
ClCC1=CCCC1 + hydrogen chloride (Cl) → ClCC1(Cl)CCCC1: -61.2; -14.1
FC(F)(F)C1C=CCC1 + bromine (BrBr) → FC(F)(F)C1CCC(Br)C1Br: -108.5; -59.1
FC(F)(F)C1C=CCC1 + water (O) → OC1CCC(C(F)(F)F)C1: -41.4; 6.3
FC(F)(F)C1C=CCC1 + hydrogen chloride (Cl) → FC(F)(F)C1CCC(Cl)C1: -62.9; -16.9
FC(F)(F)C1C=CCC1 + water (O) → OC1CCCC1C(F)(F)F: -37.3; 10.3
FC(F)(F)C1C=CCC1 + methane (C) → CC1C=CCC1 + fluoroform (FC(F)F): 41.8; 34.5
FC(F)(F)C1C=CCC1 + hydrogen chloride (Cl) → FC(F)(F)C1CCCC1Cl: -54.8; -8.9
FC(F)(F)C1C=CCC1 + chlorine (ClCl) → FC(F)(F)C1C=CCC1Cl + hydrogen chloride (Cl): -120.4; -117.8
FC(F)(F)C1C=CCC1 + hydrogen bromide (Br) → FC(F)(F)C1CCCC1Br: -62.1; -15.9